## Enthalpies of isomers, calculated (isolated molecules, 298.15 K)

### C10H13NO3S (±0.03 eV)

isomer	enthalpy above the lowest of these (eV)
CCc1cc(C(C)=O)ccc1S(N)(=O)=O	0.000
CO/C(CCC(=O)O)=N/Cc1cccs1	0.206
CS(=O)(=O)CC(=O)c1cccc(CN)c1	0.398
CCCNS(=O)(=O)c1cccc(C=O)c1	0.501
CS(=O)(=O)[C@H](O)/C=C/c1ccc(N)cc1	0.640
CS(=O)(=O)C1(COc2ccccn2)CC1	1.268

### C13H19N5O2S (±0.013 eV)

isomer	enthalpy above the lowest of these (eV)
O=C(Nc1nnno1)[C@H]1CC[C@H]2S[C@@H]3NCC[C@@H]3C[C@@H]2C1	0.000
O=C(Nc1nnno1)[C@H]1CC[C@H]2S[C@H]3NCC[C@@H]3C[C@@H]2C1	0.041
O=C(Nc1nnno1)[C@H]1CC[C@H]2S[C@H]3NCC[C@@H]3C[C@H]2C1	0.045
O=C(Nc1nnno1)[C@H]1CC[C@H]2S[C@H]3NCC[C@H]3C[C@@H]2C1	0.157

### C14H28N2O2 (±0.012 eV)

isomer	enthalpy above the lowest of these (eV)
NC[C@H]1CNCCC[C@@H]1OC1(O)CCCCCC1	0.000
NC[C@H]1CNCCC[C@H]1OC1(O)CCCCCC1	0.078